Computed electron affinities of radicals (isolated molecules, 298.15 K, machine-learned potential, ±1.9 kJ/mol)

radical: anion; electron affinity (kJ/mol)
- [NH]N1CC(O)CC1=O: [NH-]N1CC(O)CC1=O; 111
- [NH]CC1CNC(=O)C1: [NH-]CC1CNC(=O)C1; 115
- [NH]N1CC(Cl)CC1=O: [NH-]N1CC(Cl)CC1=O; 120
- [NH]CC1CC(=O)N(S)C1: [NH-]CC1CC(=O)N(S)C1; 128
- [NH]CC1CC(=O)N(O)C1: [NH-]CC1CC(=O)N(O)C1; 130
- [NH]CN1CCCC1=O: [NH-]CN1CCCC1=O; 131
- NCN1CC[CH]C1=O: NCN1CC[CH-]C1=O; 153
- NCC1[CH]C(=O)NC1: NCC1[CH-]C(=O)NC1; 162
- NCC1CC(=O)N([O])C1: NCC1CC(=O)N([O-])C1; 165
- NCC1[CH]C(=O)N(S)C1: NCC1[CH-]C(=O)N(S)C1; 192
- NN1CC(O)[CH]C1=O: NN1CC(O)[CH-]C1=O; 205
- NCC1[CH]C(=O)N(O)C1: NCC1[CH-]C(=O)N(O)C1; 206
- NCC1CC(=O)N([S])C1: NCC1CC(=O)N([S-])C1; 210
- NN1CC([O])CC1=O: NN1CC([O-])CC1=O; 242
- NCC1C[N]C(=O)C1: NCC1C[N-]C(=O)C1; 256